**Reaction enthalpies from bond strengths (calculated, isolated molecules, 298.15 K, bond dissociation enthalpies in kJ/mol, machine-learned potential, ±2 kJ/mol)**

CCCN(C)C(=O)CNC(C)=O + Br → CCBr + CC(=O)NCC(=O)N(C)C; broken C-C in CCCN(C)C(=O)CNC(C)=O 342.9, Br-H in Br 364.7; formed C-Br in CCBr 296.5, C-H in CC(=O)NCC(=O)N(C)C 388.0; ΔH 707.6 - 684.5 = 23.1 kJ/mol

CCc1cnc[nH]1 + BrBr → Brc1cnc[nH]1 + CCBr; broken C-C in CCc1cnc[nH]1 461.7, Br-Br in BrBr 192.5; formed C-Br in Brc1cnc[nH]1 361.3, C-Br in CCBr 296.5; ΔH 654.2 - 657.8 = -3.6 kJ/mol

CCc1cc(SC)cc(C2CC2)c1 + [H][H] → CCc1cccc(C2CC2)c1 + CS; broken C-S in CCc1cc(SC)cc(C2CC2)c1 357.5, H-H in [H][H] 435.4; formed C-H in CCc1cccc(C2CC2)c1 469.9, S-H in CS 360.3; ΔH 792.9 - 830.2 = -37.3 kJ/mol